# Calculated reaction enthalpies from bond strengths (gas phase, 298.15 K, bond dissociation enthalpies in kcal/mol, machine-learned potential, ±0.5 kcal/mol)

CC(=O)OC(Cl)CO + C → CCO + CC(=O)OCCl
Broken: C-C in CC(=O)OC(Cl)CO 88.3, C-H in C 104.7
Formed: C-C in CCO 87.0, C-H in CC(=O)OCCl 97.0
ΔH = 193.0 - 184.0 = 9.0 kcal/mol

CC(C)(C)COCBr + Cl → CC(C)(C)COC(Cl)Br + [H][H]
Broken: C-H in CC(C)(C)COCBr 96.9, Cl-H in Cl 103.0
Formed: C-Cl in CC(C)(C)COC(Cl)Br 79.8, H-H in [H][H] 104.1
ΔH = 199.9 - 183.9 = 16.0 kcal/mol